Reaction enthalpies from bond strengths (computed, gas phase, 298.15 K, bond dissociation enthalpies in kJ/mol, machine-learned potential, ±3 kJ/mol):

C=Cc1cscc1C(C)=O + hydrogen fluoride (F) → C=CF + CC(=O)c1ccsc1; broken C-C in C=Cc1cscc1C(C)=O 490.2, F-H in hydrogen fluoride (F) 570.3; formed C-F in C=CF 519.4, C-H in CC(=O)c1ccsc1 484.3; ΔH 1060.5 - 1003.7 = 56.8 kJ/mol

CC(=O)Nc1ccc2c(C(=O)O)c[nH]c2c1 + chloromethane (CCl) → methane (C) + CC(=O)Nc1cc(Cl)c2c(C(=O)O)c[nH]c2c1; broken H-C in CC(=O)Nc1ccc2c(C(=O)O)c[nH]c2c1 481.0, C-Cl in chloromethane (CCl) 349.7; formed H-C in methane (C) 438.0, C-Cl in CC(=O)Nc1cc(Cl)c2c(C(=O)O)c[nH]c2c1 391.7; ΔH 830.7 - 829.7 = 1.0 kJ/mol

N#Cc1ccc(C(=O)CCC=O)cc1 + bromine (BrBr) → N#Cc1ccc(Br)cc1 + O=CCCC(=O)Br; broken C-C in N#Cc1ccc(C(=O)CCC=O)cc1 412.4, Br-Br in bromine (BrBr) 192.5; formed C-Br in N#Cc1ccc(Br)cc1 341.7, C-Br in O=CCCC(=O)Br 292.4; ΔH 604.9 - 634.1 = -29.2 kJ/mol